# Computed acidities (gas phase, 298.15 K, machine-learned potential, ±2 kJ/mol)

## CC(O)(O)CC#N

ion formed: atom; deprotonation enthalpy (kJ/mol)
- CC([O-])(O)CC#N: O; 1465.8
- CC(O)(O)[CH-]C#N: C; 1511.9

## OCc1ccc2nc(S)[nH]c2c1

- OCc1ccc2nc([S-])[nH]c2c1: S; 1355.6
- OCc1ccc2nc(S)[n-]c2c1: N; 1384.7
- [O-]Cc1ccc2nc(S)[nH]c2c1: O; 1531.5

## CC(=O)Oc1cc(O)ccn1

- CC(=O)Oc1cc([O-])ccn1: O; 1385.5
- [CH2-]C(=O)Oc1cc(O)ccn1: C; 1495.3

## CC#CC1NC1c1cccs1

- CC#CC1[N-]C1c1cccs1: N; 1555.4

## C#CCC(=O)SCS(C)(=O)=O

- C#C[CH-]C(=O)SCS(C)(=O)=O: C; 1375.8
- C#CCC(=O)S[CH-]S(C)(=O)=O: C; 1451.8
- C#CCC(=O)SCS([CH2-])(=O)=O: C; 1503.0
- [C-]#CCC(=O)SCS(C)(=O)=O: C; 1507.1